Enthalpies of isomers of C6H7FO4 (calculated, gas phase, 298.15 K, machine-learned potential, ±0.2 kcal/mol)

isomer,ΔH relative to the lowest isomer listed (kcal/mol)
COC(=O)[C@H]1COC(=O)[C@H]1F,0.5
COC(=O)[C@H]1COC(=O)[C@@H]1F,0.0